Geometry (calculated, gas phase, Å, at the energy minimum):

CCO[C@@]1(S(=O)(=O)N[C@H]2Cc3nc(F)cnc32)CC[C@@H](OC)N1, C13H19FN4O4S:

42
CCO[C@@]1(S(=O)(=O)N[C@H]2Cc3nc(F)cnc32)CC[C@@H](OC)N1 C13H19FN4O4S
O -1.2841 0.1633 -0.2041
S 0.5128 -1.0953 -1.6046
C -2.1177 -4.0502 2.1869
C 0.6265 -0.4092 1.1014
H -4.5601 -0.4672 0.2121
H -0.8534 -0.4970 2.6807
C -0.5045 -2.3977 1.8062
H 1.4889 4.6394 1.2968
H 1.6135 -0.8294 0.9072
N 1.5409 2.8362 0.2545
H -2.8986 -4.3137 2.8935
O -1.6033 -2.7961 2.5827
N 0.9056 0.3952 -2.1364
C -2.5984 -0.2372 -0.6242
C -3.5488 -0.2395 0.5509
H -3.2469 -0.9866 1.2827
C 0.0074 -1.0649 2.3294
O 1.7376 -1.8028 -1.3931
C 2.5021 4.8680 -0.5872
O -0.4837 -1.5999 -2.4974
H -2.5451 -4.0017 1.1827
H 0.6926 0.6737 1.1570
H -2.9005 0.4983 -1.3692
N 2.9529 4.4004 -1.7342
H 0.2568 -3.1877 1.8468
H 0.7039 -1.1886 3.1538
H 2.2188 2.0357 -3.7274
H 2.7768 0.3335 -1.2782
C 2.6498 3.1118 -1.8547
H -1.3380 -4.8182 2.2092
C 2.1057 1.0734 -1.7078
C 1.9885 2.3656 -0.9022
C 1.8104 4.1402 0.3945
N -0.8664 -2.1127 0.4221
F 2.7289 6.1539 -0.3427
C -0.3309 -0.8526 -0.0014
H -2.5580 -1.2095 -1.1080
H -3.5591 0.7382 1.0304
C 2.8107 1.9584 -2.8178
H 0.0892 0.9696 -2.2936
H 3.8305 1.6700 -3.0617
H -0.7531 -2.8673 -0.2358

Rotational constants (GHz): 0.455, 0.134, 0.122

O=CNC(=S)NCc1ccccc1, C9H10N2OS:

23
O=CNC(=S)NCc1ccccc1 C9H10N2OS
H -4.7252 -0.2704 -0.6012
H 0.8725 -1.6789 -1.1751
N -0.9077 -1.0088 -0.3284
C 2.0400 1.5362 1.8127
H -3.7608 -2.2813 -0.9329
S -1.4312 -3.5455 -0.9386
H 2.6396 2.7232 -1.3028
H 1.0837 -0.3358 2.2521
N -3.1234 -1.5383 -0.6978
C 0.5192 -1.2790 -0.2238
C 2.4765 2.3989 0.8132
C -1.7872 -1.9570 -0.6350
H 0.6771 -2.0539 0.5273
C 1.6808 0.8576 -0.8575
H -1.2614 -0.0725 -0.1636
C 1.2371 -0.0105 0.1383
H 1.5421 0.5899 -1.8971
H 2.9564 3.3313 1.0744
H 2.1805 1.7955 2.8523
C 1.4230 0.3369 1.4750
O -2.9940 0.6965 -0.1879
C 2.2980 2.0575 -0.5232
C -3.6355 -0.2919 -0.4806

Rotational constants (GHz): 1.237, 0.371, 0.318

C=C(/C=C/C)SC, C6H10S:

17
C=C(/C=C/C)SC C6H10S
H -0.6066 2.2938 2.4667
H -1.1420 -2.8825 0.4060
H 0.5661 1.4927 1.4037
S -1.7058 0.7059 1.1136
H 2.3649 1.0754 -1.9278
C -0.2949 1.3393 2.0485
H 0.0080 1.3489 -0.9085
H -2.2844 -2.0198 1.5889
C -1.0024 -0.7812 0.4517
H -0.0398 0.6572 2.8553
C 1.5358 0.4301 -2.2216
C -1.5048 -1.9617 0.8448
C 0.4755 0.4058 -1.1703
H 1.9281 -0.5673 -2.4116
H 0.5056 -1.6582 -0.8238
C 0.0552 -0.7063 -0.5582
H 1.1416 0.8279 -3.1576

Rotational constants (GHz): 3.042, 1.431, 1.089

CC(=O)O[C@@H]1CCC[C@H]1CN, C8H15NO2:

26
CC(=O)O[C@@H]1CCC[C@H]1CN C8H15NO2
H -3.3439 -0.8848 -1.7188
C -2.0006 -1.1395 -0.0892
C -3.3701 -1.2437 -0.6920
C 1.2734 2.0308 1.2162
C -0.2709 0.3915 0.4624
C 0.8304 0.4063 -0.5922
H 2.2748 -2.5687 -0.3318
H -3.6999 -2.2756 -0.6642
H -0.6542 2.4800 0.3132
O -1.5714 0.1297 -0.0982
H 2.6846 0.5233 0.5017
N 1.6837 -1.8242 0.0086
H 1.5222 3.0890 1.1726
H 0.4346 0.9721 -1.4415
H 0.8642 -2.2599 0.4134
C -0.2299 1.7896 1.0448
H -4.0618 -0.6113 -0.1399
H 2.4581 1.8509 -0.6321
H 1.5984 1.6633 2.1890
H -0.7964 1.8831 1.9694
O -1.3679 -2.0699 0.3490
H 2.1213 -0.8224 -1.7629
H 0.4642 -1.4018 -1.6966
C 1.2691 -0.9630 -1.0955
C 1.9500 1.2118 0.0884
H -0.0620 -0.3568 1.2261

Rotational constants (GHz): 1.622, 0.846, 0.636

C[S@@](=O)C[C@@](N)(C#N)CC(=O)O, C6H10N2O3S:

22
C[S@@](=O)C[C@@](N)(C#N)CC(=O)O C6H10N2O3S
C -0.2438 -0.0602 -1.2550
H 1.3000 1.1217 2.5101
H -0.4285 1.7166 -2.2779
H -0.9374 -1.0553 1.6852
H -0.0951 1.1224 0.5585
O -3.0845 0.2498 0.0180
C -1.2482 -1.0932 -0.7013
H -0.7169 -1.9435 -0.2848
C -2.1437 -0.4345 0.3357
C 0.5789 0.6153 -0.1342
N -0.9854 0.9063 -2.0452
O -1.8091 -0.6042 1.6127
H -1.8242 1.1925 -1.5535
C 2.1721 0.7064 2.0092
H 2.7444 1.4784 1.4982
S 1.6322 -0.5180 0.8182
H -1.8721 -1.4149 -1.5312
H 2.8049 0.1845 2.7221
C 0.6981 -0.7649 -2.1520
H 1.2605 1.3438 -0.5777
O 0.7259 -1.4460 1.5667
N 1.4720 -1.3031 -2.8215

Rotational constants (GHz): 0.953, 0.783, 0.535

C[S@@](=O)C[C@](N)(C#N)CC(=O)O, C6H10N2O3S:

22
C[S@@](=O)C[C@](N)(C#N)CC(=O)O C6H10N2O3S
N 1.9542 -1.7677 2.0619
H -0.3843 0.5201 -1.0053
O -2.7251 0.3698 0.2451
H 0.3011 1.4525 1.4230
N -0.3954 0.7265 1.5832
C 1.1019 -1.2033 1.5203
H 2.6977 1.8698 -2.5709
C 0.3870 -0.1204 -0.5751
H 1.7620 0.4092 -2.9796
H -0.9407 -2.4000 0.3879
H -2.0355 0.7665 0.8272
H -0.4440 0.5410 2.5778
O -3.0503 -1.6148 -0.6971
H 0.9175 1.9028 -2.4388
H -1.5428 -1.6304 1.8538
H 0.5016 -1.0223 -1.1778
C -1.2220 -1.4461 0.8260
S 1.9651 0.7727 -0.6298
C -2.4165 -0.9138 0.0425
C -0.0153 -0.4906 0.8593
C 1.8096 1.2881 -2.3388
O 1.7743 1.9904 0.2052

Rotational constants (GHz): 1.121, 0.576, 0.475